# Conformers (computed, isolated molecules, atoms numbered as in the SMILES, hydrogens last, machine-learned potential, ±0.4 kJ/mol)

## COC(C)(C)CC(N)=O

conformer	shape	relative energy (kJ/mol)
1	C1-O2-C3-C4 -52°; O2-C3-C6-C7 71°; C3-C6-C7-N8 -63°; C6-C7-N8-H21 17°; hydrogen bond N8-H···O2 2.10 Å	0.00
2	C1-O2-C3-C4 -70°; O2-C3-C6-C7 168°; C3-C6-C7-N8 -117°; C6-C7-N8-H21 -179°	10.19
3	C1-O2-C3-C4 -173°; O2-C3-C6-C7 167°; C3-C6-C7-N8 -114°; C6-C7-N8-H21 176°	10.79
4	C1-O2-C3-C4 -62°; O2-C3-C6-C7 -180°; C3-C6-C7-N8 179°; C6-C7-N8-H21 0°	11.01

## C=C[C@H](S)OC(=O)CCCl

conformer	shape	relative energy (kJ/mol)
1	C1-C2-C3-S4 117°; C2-C3-S4-H15 161°; C2-C3-O5-C6 -164°; C3-O5-C6-O7 2°; O5-C6-C8-C9 -151°	0.00
2	C1-C2-C3-S4 116°; C2-C3-S4-H15 161°; C2-C3-O5-C6 -163°; C3-O5-C6-O7 1°; O5-C6-C8-C9 -175°	0.15
3	C1-C2-C3-S4 120°; C2-C3-S4-H15 161°; C2-C3-O5-C6 -162°; C3-O5-C6-O7 0°; O5-C6-C8-C9 -38°	2.04
4	C1-C2-C3-S4 -115°; C2-C3-S4-H15 170°; C2-C3-O5-C6 -164°; C3-O5-C6-O7 1°; O5-C6-C8-C9 -173°	2.68
5	C1-C2-C3-S4 118°; C2-C3-S4-H15 -48°; C2-C3-O5-C6 -99°; C3-O5-C6-O7 0°; O5-C6-C8-C9 150°	7.64